**Geometry, computed (isolated molecules, Å, at the energy minimum)**

46
C18H22N4O2
H 1.3021 1.9441 0.8661
C 2.8039 -0.6003 1.6140
H -1.9211 1.3096 4.9136
H -0.7023 -1.5505 -0.4284
H -0.2214 0.4515 -1.8980
C 0.7589 0.0069 3.6582
C 0.4357 -0.0133 2.3076
H -1.7044 0.5158 -3.8508
H 0.9651 -2.6552 1.8985
C -0.8206 0.4989 1.9856
H 3.1414 0.3899 1.9172
C 1.5765 1.3986 -0.0427
N -1.9363 2.1942 -5.0126
O 1.1118 0.0659 -0.0001
N 1.3692 3.3655 -1.3815
C -0.0597 3.5244 -3.3076
N -1.6659 0.9741 2.8988
H 1.7124 -0.3625 4.0135
C -1.2411 0.9306 4.1628
H -1.8003 -2.5122 2.4133
C 1.1336 -2.7463 -0.3025
N -0.0699 0.4739 4.5971
H -0.4454 4.1206 -4.1204
H -0.6861 -4.2667 1.0097
H -2.9819 -3.6841 1.8256
C -2.2811 -2.9091 1.5184
H 1.5846 -2.1648 -1.0922
H -1.7386 -3.8740 -0.3330
C 1.3277 -0.6153 1.2337
C 0.8796 -2.0476 1.0045
H 2.9924 -1.2913 2.4339
C -0.4699 2.2021 -3.1386
H -3.1318 1.9691 -6.4171
C -1.4288 1.5515 -4.0330
O -2.8186 1.3841 -5.7235
H 1.4168 -3.7885 -0.2656
H -1.1469 0.5345 0.9538
H 2.6646 1.4372 -0.1365
C -0.2701 -2.3867 0.1077
H 1.1948 5.0711 -2.5125
C 0.8543 4.0493 -2.4084
H 3.3866 -0.9307 0.7555
H -2.8539 -2.0982 1.0674
C 0.0586 1.4805 -2.0715
C 0.9683 2.1030 -1.2230
C -1.2432 -3.4498 0.5432
SMILES: CC[C@@H]1C[C@H]1[C@@](C)(OCc1cc(/C=N/O)ccn1)c1cncnc1

19
C6H11NO
H 3.3276 0.0773 -1.2094
H 0.0965 1.2232 0.5268
H 2.1429 1.3822 -1.1721
H -1.1522 -0.1278 2.1850
H 2.0111 -1.1846 0.4969
H 1.6852 -0.1983 -1.7944
H -3.5945 2.0354 -1.0164
C -0.6416 -0.7930 0.1286
C 1.8403 -0.1132 0.3616
H -0.2675 -1.7101 -0.3071
N -2.2110 0.9016 -0.4908
H 0.1382 -1.4234 2.1238
H 2.4496 0.3942 1.1128
C -0.3789 -0.6219 1.6163
O -3.5155 1.0800 -0.9843
C 2.2782 0.3098 -1.0339
C -1.9309 -0.3394 -0.4204
H -2.6645 -1.0765 -0.7390
C 0.3869 0.1845 0.6159
SMILES: CC[C@@H]1C[C@H]1/C=N/O